One bond to hydrogen stretched or pressed, calculated positions (Å) and forces (eV/Å, ±0.009). Atoms in the order of the SMILES, hydrogens last

molecule         bond    relaxed length (Å)  length (Å)  force on H, away from its neighbour (eV/Å)  energy above the relaxed shape (eV)
COCCC=C=CC(C)C   C1–H12  1.094               1.007       3.644                                       0.148
[C-]#[N+]CN(C)C  C6–H14  1.098               1.318       -3.686                                      0.499

# COCCC=C=CC(C)C

Positions:
C1 1.324 -1.962 1.422
O2 1.519 -1.458 0.123
C3 0.833 -2.228 -0.841
C4 0.884 -1.503 -2.166
C5 0.051 -0.246 -2.205
C6 -0.724 0.153 -1.229
C7 -1.454 0.530 -0.210
C8 -0.972 1.417 0.913
C9 0.463 1.878 0.714
C10 -1.917 2.605 1.081
H11 0.265 -1.930 1.699
H12 1.648 -2.912 1.499
H13 1.891 -1.335 2.104
H14 1.300 -3.215 -0.928
H15 -0.209 -2.371 -0.530
H16 1.923 -1.254 -2.391
H17 0.547 -2.183 -2.953
H18 0.105 0.352 -3.109
H19 -2.489 0.201 -0.162
H20 -1.021 0.820 1.831
H21 0.792 2.469 1.567
H22 1.134 1.030 0.587
H23 0.537 2.500 -0.180
H24 -1.626 3.210 1.939
H25 -2.946 2.278 1.228
H26 -1.887 3.237 0.192

Forces:
C1 -1.155 3.211 -0.162
O2 0.006 0.083 -0.101
C3 0.028 0.019 0.011
C4 0.001 -0.010 -0.001
C5 -0.006 0.022 -0.008
C6 0.005 -0.004 -0.004
C7 -0.010 -0.007 -0.020
C8 -0.019 0.018 0.026
C9 -0.007 -0.008 -0.037
C10 0.030 -0.009 -0.010
H11 -0.011 0.082 0.006
H12 1.189 -3.435 0.256
H13 -0.034 0.065 0.003
H14 -0.005 -0.021 -0.018
H15 -0.013 0.002 0.007
H16 -0.002 0.002 0.005
H17 -0.002 -0.003 -0.002
H18 -0.001 -0.012 0.013
H19 0.009 0.001 0.006
H20 -0.002 0.001 -0.004
H21 0.007 0.012 0.023
H22 0.006 -0.002 0.001
H23 0.003 -0.004 0.009
H24 -0.001 0.002 0.001
H25 -0.013 -0.004 0.002
H26 -0.005 -0.002 0.002

# [C-]#[N+]CN(C)C

Positions:
C1 -2.502 1.103 0.384
N2 -1.810 0.391 -0.236
C3 -0.820 -0.446 -0.891
N4 0.471 -0.380 -0.287
C5 1.054 0.950 -0.372
C6 0.472 -0.874 1.080
H7 -1.194 -1.468 -0.856
H8 -0.761 -0.120 -1.926
H9 2.081 0.908 -0.018
H10 0.506 1.686 0.229
H11 1.059 1.280 -1.409
H12 1.499 -0.929 1.434
H13 0.043 -1.874 1.108
H14 -0.212 -0.098 1.896

Forces:
C1 -0.028 0.029 0.031
N2 0.079 -0.042 -0.073
C3 -0.129 -0.038 -0.003
N4 -0.089 0.039 0.463
C5 0.054 0.022 -0.022
C6 -1.587 1.909 1.639
H7 0.018 0.026 0.001
H8 0.010 0.000 -0.005
H9 -0.005 -0.002 0.005
H10 -0.016 -0.033 0.010
H11 0.003 -0.009 -0.011
H12 -0.108 0.160 0.118
H13 -0.127 0.127 0.103
H14 1.926 -2.187 -2.257